# Geometry (calculated, gas phase, Å, at the energy minimum)

34
C14H16BrNO2
C 1.8156 -3.3190 -1.0841
H 1.1552 -0.1865 1.1220
H -2.3199 4.6738 1.0071
C -1.9195 3.1136 -0.0208
H -1.6610 2.1361 3.2394
H -1.3871 0.8236 -2.4619
H -1.1471 3.7126 2.6548
C 1.0995 -1.2174 0.7795
N 2.4756 -3.2286 0.2139
H -0.2643 -3.3008 -0.4713
H 2.4420 -2.7986 -1.8117
C -1.2430 0.4498 -0.3627
H 1.7777 -4.3658 -1.3811
C 0.4068 -2.7247 -1.1090
H -1.2309 0.3318 1.7718
H 3.1026 -1.2605 0.0519
C -1.3707 0.9774 0.9154
H -1.9962 3.2288 -2.1489
H 1.9983 -3.8232 0.8808
C -1.7063 2.3171 1.1058
C 1.8051 0.2869 -2.2419
C -1.8101 2.5852 -1.3014
Br 0.0444 -2.1423 2.1425
C 1.1636 -0.4177 -1.5036
C -1.8518 2.8951 2.4847
C 2.4839 -1.8689 0.7158
O -2.2529 4.4354 0.0804
H 2.9362 -1.8500 1.7051
C -1.4718 1.2515 -1.4741
H -2.8599 3.2808 2.6549
C 0.4005 -1.2888 -0.5924
H 0.0002 -2.7261 -2.1200
O -0.9712 -0.8973 -0.5457
H 2.3568 0.9170 -2.8953

Structure: C#C[C@@]1(Oc2ccc(O)c(C)c2)CCNC[C@@H]1Br

50
C17H26F3O3P
H 0.4755 -3.0920 -2.7994
H -1.9936 -2.6068 1.4654
H -4.4643 -0.0090 2.6001
C 0.7289 -1.0753 -1.7903
C -0.1606 2.1857 0.0375
H -3.6213 -1.9696 1.2074
C -3.6539 -0.2013 3.3048
C -0.7199 -0.1556 0.7745
H -1.6841 -1.6557 4.4201
H 4.6433 -0.4938 -0.2264
H -0.7810 -1.1864 0.4175
H 2.2368 -2.3640 -0.1316
H -0.9907 -0.0763 4.0456
C -2.8369 -2.1161 1.9518
F 1.2671 0.2288 -4.8327
H 2.2537 2.6491 -0.9282
H 0.5838 2.2074 0.8396
C 0.9412 0.2171 -1.1517
H -1.5597 -0.2199 -2.0459
O 0.2199 3.0580 -1.0110
H 0.1152 -0.1069 1.4750
C 1.2187 1.2776 -2.2393
H -2.8252 0.3504 0.8117
H 0.3466 1.3165 -2.8962
H 4.1843 0.7658 -1.3756
C 1.4153 2.6574 -1.6344
F 1.9193 2.2671 -4.7339
C 3.8621 -0.1609 -0.9113
H 3.7153 -0.9175 -1.6809
O -2.4244 1.4873 -1.4354
P 2.3711 0.0826 0.1305
C -1.9997 0.2243 1.5156
H -1.8621 1.1935 2.0025
C 2.2463 -1.6604 0.6998
O 2.3674 0.9153 -3.0209
H -0.4621 -1.5131 3.1627
C 0.6027 -2.1524 -2.3203
H -1.1053 2.5741 0.4059
H 3.1369 -1.8356 1.3048
H -3.2183 -2.7989 2.7122
C -1.3258 -1.0194 3.6099
C -2.4377 -0.7859 2.5889
H -3.4016 0.7408 3.7940
H 1.6228 3.3769 -2.4221
C -0.3595 0.7420 -0.4268
H -4.0227 -0.8898 4.0660
C 2.2253 1.0215 -4.3487
F 3.3716 0.6822 -4.9103
H 1.3755 -1.8311 1.3261
C -1.5360 0.6725 -1.3966

Structure: C#C[C@@]1(P(C)C)[C@H](OC(F)(F)F)COC[C@]1(C=O)CCC(C)(C)C

29
C10H15F2OP
H -0.6477 -2.5934 -1.5049
C -0.3204 2.4003 0.3837
C -0.9294 -2.2630 1.3673
H -1.2236 2.4131 -0.2350
H -3.1914 -0.3163 -2.0090
H 2.1099 0.3885 -0.6148
C -0.1570 1.0073 0.9905
C 0.3417 -2.7228 -1.0665
H 0.4776 -3.7689 -0.7918
H -1.0688 0.7619 1.5402
F 0.7993 -0.0396 2.8780
C 0.0353 -0.0254 -0.1613
C -1.2288 -0.1241 -0.8851
H -0.4156 3.1481 1.1644
P 0.5726 -1.7318 0.4612
O 0.8058 2.7614 -0.3919
H 1.1725 -0.1542 -2.0033
H -0.9991 -1.7371 2.3167
C 0.9187 1.9207 -1.5257
C -2.2742 -0.2335 -1.4798
H 1.9698 0.9184 1.5858
H 0.0126 2.0030 -2.1368
H 1.1035 -2.4761 -1.8039
C 1.1431 0.4770 -1.1146
H -0.8322 -3.3277 1.5787
F 0.9276 2.1255 2.7672
H -1.8360 -2.0999 0.7834
C 0.9713 0.9971 2.0096
H 1.7629 2.2916 -2.1025

Structure: C#C[C@@]1(P(C)C)CCOC[C@@H]1C(F)F

36
C12H20NO2P
C 0.5490 1.6452 0.5670
H -1.0891 1.0342 -0.5850
C -0.0934 -0.7872 0.0046
C 0.6726 0.8672 -1.8132
H -0.2886 2.7062 -2.4223
H -0.1406 -3.8442 -0.8269
H -3.6519 -1.7743 -1.0429
H -2.9833 -1.6359 0.5876
H -1.1578 -3.4188 0.5697
H 3.2129 -2.4498 -0.4941
C 1.2144 -1.4255 -0.1730
C 1.3186 3.1365 -1.0849
H 1.1666 1.3360 3.1748
H 1.5769 1.3361 0.8236
P -1.2555 -1.7184 -1.1809
H -0.5336 1.0480 3.5685
C 0.2235 0.9279 2.7958
H -1.8944 -4.0231 -0.9387
C 0.7166 2.3331 -2.2179
C -0.0523 0.6974 -0.4746
H 0.2347 -1.1548 3.3271
O -0.2519 1.6950 1.7097
N -0.5316 -1.0043 1.3907
C -1.0920 -3.4172 -0.5177
H 2.3564 2.8215 -0.9114
C 2.2777 -1.9694 -0.3447
C -2.8843 -1.2883 -0.4408
H -1.4229 -0.5406 1.5129
H 1.3138 4.2046 -1.2882
C 0.3891 -0.5523 2.4300
H 1.6955 0.4968 -1.7104
O 0.5633 2.9700 0.1042
H -3.0637 -0.2146 -0.4881
H 0.1908 0.2572 -2.5762
H 1.4023 -0.7562 2.0885
H 1.3124 2.4622 -3.1230

Structure: C#C[C@@]1(P(C)C)NCCO[C@@H]2OCCC[C@H]21